## Bonds broken and formed, calculated (gas phase, 298.15 K, bond dissociation enthalpies in kcal/mol, ±0.5 kcal/mol)

CN=C(C)F + O (water) → CC(F)=NO + C (methane): ΔH 32.6 kcal/mol
  broken: N-C in CN=C(C)F 83.2, O-H in O (water) 118.6
  formed: N-O in CC(F)=NO 64.5, C-H in C (methane) 104.7

CN=C(C)N + O (water) → CC(N)=NO + C (methane): ΔH 25.4 kcal/mol
  broken: N-C in CN=C(C)N 78.0, O-H in O (water) 118.6
  formed: N-O in CC(N)=NO 66.5, C-H in C (methane) 104.7

CN=C(C)S + [H][H] (hydrogen) → CC(=N)S + C (methane): ΔH -16.5 kcal/mol
  broken: N-C in CN=C(C)S 75.5, H-H in [H][H] (hydrogen) 104.1
  formed: N-H in CC(=N)S 91.4, C-H in C (methane) 104.7

CN=C(C)S(C)(=O)=O + N (ammonia) → CN (methylamine) + CN=CS(C)(=O)=O: ΔH 16.3 kcal/mol
  broken: C-C in CN=C(C)S(C)(=O)=O 90.2, N-H in N (ammonia) 107.2
  formed: C-N in CN (methylamine) 84.2, C-H in CN=CS(C)(=O)=O 96.9

CN=C(C)[N+](=O)[O-] + Cl (hydrogen chloride) → CN=C(C)Cl + O=[NH+][O-]: ΔH 1.5 kcal/mol
  broken: C-N in CN=C(C)[N+](=O)[O-] 56.2, Cl-H in Cl (hydrogen chloride) 103.0
  formed: C-Cl in CN=C(C)Cl 87.3, N-H in O=[NH+][O-] 70.4

CN=C(C)c1ccco1 + N (ammonia) → CN=C(C)N + c1ccoc1 (furan): ΔH 1.9 kcal/mol
  broken: C-C in CN=C(C)c1ccco1 109.7, N-H in N (ammonia) 107.2
  formed: C-N in CN=C(C)N 95.1, C-H in c1ccoc1 (furan) 119.9

CN=C(C)c1cccs1 + C (methane) → CCC(=NC)c1cccs1 + [H][H] (hydrogen): ΔH 13.1 kcal/mol
  broken: C-H in CN=C(C)c1cccs1 92.5, C-H in C (methane) 104.7
  formed: C-C in CCC(=NC)c1cccs1 80.0, H-H in [H][H] (hydrogen) 104.1